# Bond lengths and angles, computed (gas phase, atoms numbered as in the SMILES, hydrogens last)

## FC(F)(F)[C@H]1C=C1CCl

bond	length (Å)
F1-C2	1.343
C2-F3	1.335
C2-F4	1.340
C2-C5	1.501
C5-C6	1.499
C6=C7	1.291
C7-C8	1.468
C8-Cl9	1.779
C7-C5	1.497

angle	value (degrees)
F1-C2-F3	107.2
F1-C2-F4	106.7
F1-C2-C5	111.2
F3-C2-F4	107.5
F3-C2-C5	112.4
F4-C2-C5	111.6
C2-C5-C6	120.4
C2-C5-C7	119.7
C6-C5-C7	51.0
C5-C6-C7	64.4
C6-C7-C8	152.6
C6-C7-C5	64.6
C8-C7-C5	142.8
C7-C8-Cl9	111.4

## C=C[C@H](N/C=C/[C@H]1CO1)C(=O)OC

bond	length (Å)
C1=C2	1.329
C2-C3	1.513
C3-N4	1.434
N4-C5	1.379
C5=C6	1.341
C6-C7	1.479
C7-C8	1.468
C8-O9	1.431
C3-C10	1.520
C10=O11	1.204
C10-O12	1.335
O12-C13	1.434
O9-C7	1.428

angle	value (degrees)
C1-C2-C3	123.4
C2-C3-N4	114.2
C2-C3-C10	110.1
N4-C3-C10	108.2
C3-N4-C5	120.4
N4-C5-C6	126.4
C5-C6-C7	121.5
C6-C7-C8	122.5
C6-C7-O9	116.8
C8-C7-O9	59.2
C7-C8-O9	59.0
C8-O9-C7	61.8
C3-C10-O11	124.5
C3-C10-O12	111.3

## C=C[C@H](N/C=C\[C@H]1CO1)C(=O)OC

bond	length (Å)
C1=C2	1.330
C2-C3	1.506
C3-N4	1.443
N4-C5	1.388
C5=C6	1.341
C6-C7	1.479
C7-C8	1.470
C8-O9	1.434
C3-C10	1.524
C10=O11	1.205
C10-O12	1.339
O12-C13	1.433
O9-C7	1.438

angle	value (degrees)
C1-C2-C3	125.6
C2-C3-N4	109.3
C2-C3-C10	111.1
N4-C3-C10	112.3
C3-N4-C5	116.9
N4-C5-C6	127.2
C5-C6-C7	126.6
C6-C7-C8	122.3
C6-C7-O9	118.3
C8-C7-O9	59.1
C7-C8-O9	59.3
C8-O9-C7	61.6
C3-C10-O11	124.7
C3-C10-O12	111.5

## C=C[C@H](N/C=C\[C@@H]1CO1)C(=O)OC

bond	length (Å)
C1=C2	1.330
C2-C3	1.503
C3-N4	1.445
N4-C5	1.380
C5=C6	1.344
C6-C7	1.476
C7-C8	1.468
C8-O9	1.432
C3-C10	1.520
C10=O11	1.203
C10-O12	1.336
O12-C13	1.433
O9-C7	1.441

angle	value (degrees)
C1-C2-C3	123.5
C2-C3-N4	110.9
C2-C3-C10	111.4
N4-C3-C10	107.8
C3-N4-C5	118.0
N4-C5-C6	126.7
C5-C6-C7	126.1
C6-C7-C8	123.0
C6-C7-O9	118.1
C8-C7-O9	59.0
C7-C8-O9	59.6
C8-O9-C7	61.5
C3-C10-O11	124.8
C3-C10-O12	111.0

## CN[C@]1(N(C)C)[C@H]2CCO[C@H](C)[C@H]2[C@@H](S)[C@H]1OC

bond	length (Å)
C1-N2	1.458
N2-C3	1.473
C3-N4	1.456
N4-C5	1.452
N4-C6	1.449
C3-C7	1.537
C7-C8	1.529
C8-C9	1.514
C9-O10	1.418
O10-C11	1.425
C11-C12	1.524
C11-C13	1.529
C13-C14	1.559
C14-S15	1.809
C14-C16	1.560
C16-O17	1.408
O17-C18	1.415
C16-C3	1.557
C13-C7	1.538

angle	value (degrees)
C1-N2-C3	120.1
N2-C3-N4	116.9
N2-C3-C7	108.9
N2-C3-C16	102.7
N4-C3-C7	112.2
N4-C3-C16	111.9
C7-C3-C16	103.0
C3-N4-C5	115.3
C3-N4-C6	114.3
C5-N4-C6	109.1
C3-C7-C8	112.5
C3-C7-C13	102.9
C8-C7-C13	111.8
C7-C8-C9	110.2

## CN[C@]1(N(C)C)[C@H]2CCO[C@@H](C)[C@@H]2[C@@H](S)[C@@H]1OC

bond	length (Å)
C1-N2	1.452
N2-C3	1.450
C3-N4	1.472
N4-C5	1.456
N4-C6	1.455
C3-C7	1.555
C7-C8	1.520
C8-C9	1.523
C9-O10	1.417
O10-C11	1.425
C11-C12	1.510
C11-C13	1.524
C13-C14	1.522
C14-S15	1.815
C14-C16	1.531
C16-O17	1.413
O17-C18	1.416
C16-C3	1.584
C13-C7	1.533

angle	value (degrees)
C1-N2-C3	116.3
N2-C3-N4	107.3
N2-C3-C7	113.6
N2-C3-C16	107.8
N4-C3-C7	111.7
N4-C3-C16	114.4
C7-C3-C16	102.0
C3-N4-C5	114.1
C3-N4-C6	115.9
C5-N4-C6	108.0
C3-C7-C8	122.9
C3-C7-C13	107.1
C8-C7-C13	111.4
C7-C8-C9	107.1